## Torsional profiles of CC[C@@H](C)[N+](=O)[O-], calculated (gas phase, the rest relaxed at each angle, atoms numbered as in the SMILES, hydrogens last, machine-learned potential, ±0.4 kJ/mol)

{"c2_c3_n5_o6_angle_degrees": 0, "torsional_energy_kj_per_mol": 7}
{"c2_c3_n5_o6_angle_degrees": 30, "torsional_energy_kj_per_mol": 13}
{"c2_c3_n5_o6_angle_degrees": 60, "torsional_energy_kj_per_mol": 11}
{"c2_c3_n5_o6_angle_degrees": 90, "torsional_energy_kj_per_mol": 3}
{"c2_c3_n5_o6_angle_degrees": 120, "torsional_energy_kj_per_mol": 0}
{"c2_c3_n5_o6_angle_degrees": 150, "torsional_energy_kj_per_mol": 2}
{"c2_c3_n5_o6_angle_degrees": 180, "torsional_energy_kj_per_mol": 7}
{"c2_c3_n5_o6_angle_degrees": 210, "torsional_energy_kj_per_mol": 13}
{"c2_c3_n5_o6_angle_degrees": 240, "torsional_energy_kj_per_mol": 11}
{"c2_c3_n5_o6_angle_degrees": 270, "torsional_energy_kj_per_mol": 3}
{"c2_c3_n5_o6_angle_degrees": 300, "torsional_energy_kj_per_mol": 0}
{"c2_c3_n5_o6_angle_degrees": 330, "torsional_energy_kj_per_mol": 2}